# Bond dissociation enthalpies, computed (isolated molecules, 298.15 K, ±2 kJ/mol)

## NC(=O)c1cccc2ccc(C3CC3)cc12

bond,radicals formed,bond dissociation enthalpy (kJ/mol)
C-N,[NH2] + O=[C]c1cccc2ccc(C3CC3)cc12,403.0
C-C,N[C]=O + [c]1cccc2ccc(C3CC3)cc12,415.6
C-C,NC(=O)c1cccc2cc[c]cc12 + [CH]1CC1,473.3
N-H,[NH]C(=O)c1cccc2ccc(C3CC3)cc12 + [H],462.1
C-H,NC(=O)c1[c]ccc2ccc(C3CC3)cc12 + [H],465.1
C-H,NC(=O)c1c[c]cc2ccc(C3CC3)cc12 + [H],473.1
C-H,NC(=O)c1cc[c]c2ccc(C3CC3)cc12 + [H],472.7
C-H,NC(=O)c1cccc2[c]cc(C3CC3)cc12 + [H],472.5
C-H,NC(=O)c1cccc2c[c]c(C3CC3)cc12 + [H],468.8
C-H,NC(=O)c1cccc2ccc([C]3CC3)cc12 + [H],405.2
C-H,NC(=O)c1cccc2ccc(C3[CH]C3)cc12 + [H],452.9
C-H,NC(=O)c1cccc2ccc(C3CC3)[c]c12 + [H],465.5

## NC(=O)c1cccc2ccc(CO)cc12

bond,radicals formed,bond dissociation enthalpy (kJ/mol)
C-N,[NH2] + O=[C]c1cccc2ccc(CO)cc12,404.9
C-C,N[C]=O + OCc1ccc2ccc[c]c2c1,416.1
C-C,NC(=O)c1cccc2cc[c]cc12 + [CH2]O,418.2
C-O,[CH2]c1ccc2cccc(C(N)=O)c2c1 + [OH],338.6
N-H,[NH]C(=O)c1cccc2ccc(CO)cc12 + [H],463.4
C-H,NC(=O)c1[c]ccc2ccc(CO)cc12 + [H],466.1
C-H,NC(=O)c1c[c]cc2ccc(CO)cc12 + [H],473.0
C-H,NC(=O)c1cc[c]c2ccc(CO)cc12 + [H],473.3
C-H,NC(=O)c1cccc2[c]cc(CO)cc12 + [H],472.7
C-H,NC(=O)c1cccc2c[c]c(CO)cc12 + [H],474.9
C-H,NC(=O)c1cccc2ccc([CH]O)cc12 + [H],348.1
O-H,NC(=O)c1cccc2ccc(C[O])cc12 + [H],440.7
C-H,NC(=O)c1cccc2ccc(CO)[c]c12 + [H],467.2

## NC(=O)c1cccc2ccc(F)cc12

bond,radicals formed,bond dissociation enthalpy (kJ/mol)
C-N,[NH2] + O=[C]c1cccc2ccc(F)cc12,404.8
C-C,N[C]=O + Fc1ccc2ccc[c]c2c1,416.0
C-F,NC(=O)c1cccc2cc[c]cc12 + [F],529.6
N-H,[NH]C(=O)c1cccc2ccc(F)cc12 + [H],462.9
C-H,NC(=O)c1[c]ccc2ccc(F)cc12 + [H],465.9
C-H,NC(=O)c1c[c]cc2ccc(F)cc12 + [H],473.9
C-H,NC(=O)c1cc[c]c2ccc(F)cc12 + [H],473.5
C-H,NC(=O)c1cccc2[c]cc(F)cc12 + [H],474.9
C-H,NC(=O)c1cccc2c[c]c(F)cc12 + [H],481.9
C-H,NC(=O)c1cccc2ccc(F)[c]c12 + [H],478.4

## NC(=O)c1cccc2ccc(O)cc12

bond,radicals formed,bond dissociation enthalpy (kJ/mol)
C-N,[NH2] + O=[C]c1cccc2ccc(O)cc12,403.6
C-C,N[C]=O + Oc1ccc2ccc[c]c2c1,418.7
C-O,NC(=O)c1cccc2cc[c]cc12 + [OH],471.5
N-H,[NH]C(=O)c1cccc2ccc(O)cc12 + [H],461.9
C-H,NC(=O)c1[c]ccc2ccc(O)cc12 + [H],464.2
C-H,NC(=O)c1c[c]cc2ccc(O)cc12 + [H],474.1
C-H,NC(=O)c1cc[c]c2ccc(O)cc12 + [H],472.9
C-H,NC(=O)c1cccc2[c]cc(O)cc12 + [H],474.0
C-H,NC(=O)c1cccc2c[c]c(O)cc12 + [H],479.7
O-H,NC(=O)c1cccc2ccc([O])cc12 + [H],365.2
C-H,NC(=O)c1cccc2ccc(O)[c]c12 + [H],475.1

## NC(=O)c1cccc2ccc(S)cc12

bond,radicals formed,bond dissociation enthalpy (kJ/mol)
C-N,[NH2] + O=[C]c1cccc2ccc(S)cc12,404.2
C-C,N[C]=O + Sc1ccc2ccc[c]c2c1,416.9
C-S,NC(=O)c1cccc2cc[c]cc12 + [SH],369.5
N-H,[NH]C(=O)c1cccc2ccc(S)cc12 + [H],462.5
C-H,NC(=O)c1[c]ccc2ccc(S)cc12 + [H],465.1
C-H,NC(=O)c1c[c]cc2ccc(S)cc12 + [H],473.6
C-H,NC(=O)c1cc[c]c2ccc(S)cc12 + [H],473.3
C-H,NC(=O)c1cccc2[c]cc(S)cc12 + [H],473.5
C-H,NC(=O)c1cccc2c[c]c(S)cc12 + [H],474.3
S-H,NC(=O)c1cccc2ccc([S])cc12 + [H],338.1
C-H,NC(=O)c1cccc2ccc(S)[c]c12 + [H],472.3

## NC(=O)c1cccc2ccc([N+](=O)[O-])cc12

bond,radicals formed,bond dissociation enthalpy (kJ/mol)
C-N,[NH2] + O=[C]c1cccc2ccc([N+](=O)[O-])cc12,408.0
C-C,N[C]=O + O=[N+]([O-])c1ccc2ccc[c]c2c1,414.4
N-H,[NH]C(=O)c1cccc2ccc([N+](=O)[O-])cc12 + [H],464.7
C-H,NC(=O)c1[c]ccc2ccc([N+](=O)[O-])cc12 + [H],468.0
C-H,NC(=O)c1c[c]cc2ccc([N+](=O)[O-])cc12 + [H],473.8
C-H,NC(=O)c1cc[c]c2ccc([N+](=O)[O-])cc12 + [H],475.0
C-H,NC(=O)c1cccc2[c]cc([N+](=O)[O-])cc12 + [H],476.0
C-H,NC(=O)c1cccc2c[c]c([N+](=O)[O-])cc12 + [H],483.7
C-H,NC(=O)c1cccc2ccc([N+](=O)[O-])[c]c12 + [H],473.8
C-N,NC(=O)c1cccc2cc[c]cc12 + O=[N+][O-],306.1